## Effects of one substituent, computed (gas phase, 298.15 K, ±0.5 kcal/mol)

### Addition of water to the C≡N bond with O

{"substituent": "vinyl", "molecule": "C=CCC(O)(C#N)SC", "product": "C=CCC(O)(SC)C(N)=O", "reaction_enthalpy_kcal_per_mol": -25.7}
{"substituent": "H", "molecule": "CSC(C)(O)C#N", "product": "CSC(C)(O)C(N)=O", "reaction_enthalpy_kcal_per_mol": -25.1}
{"substituent": "isopropenyl", "molecule": "C=C(C)CC(O)(C#N)SC", "product": "C=C(C)CC(O)(SC)C(N)=O", "reaction_enthalpy_kcal_per_mol": -24.7}
{"substituent": "4-methoxyphenyl", "molecule": "COc1ccc(CC(O)(C#N)SC)cc1", "product": "COc1ccc(CC(O)(SC)C(N)=O)cc1", "reaction_enthalpy_kcal_per_mol": -24.5}
{"substituent": "dimethylamino", "molecule": "CSC(O)(C#N)CN(C)C", "product": "CSC(O)(CN(C)C)C(N)=O", "reaction_enthalpy_kcal_per_mol": -23.7}

### Bond dissociation enthalpy

{"substituent": "methoxycarbonyl", "molecule": "COC(=O)C1CCN(C(F)(F)F)CC1", "product": "COC(=O)[C]1CCN(C(F)(F)F)CC1 + [H]", "bond_dissociation_enthalpy_kcal_per_mol": 91.5}
{"substituent": "methoxy", "molecule": "COC1CCN(C(F)(F)F)CC1", "product": "CO[C]1CCN(C(F)(F)F)CC1 + [H]", "bond_dissociation_enthalpy_kcal_per_mol": 95.3}
{"substituent": "isopropyl", "molecule": "CC(C)C1CCN(C(F)(F)F)CC1", "product": "CC(C)[C]1CCN(C(F)(F)F)CC1 + [H]", "bond_dissociation_enthalpy_kcal_per_mol": 97.5}
{"substituent": "ethyl", "molecule": "CCC1CCN(C(F)(F)F)CC1", "product": "CC[C]1CCN(C(F)(F)F)CC1 + [H]", "bond_dissociation_enthalpy_kcal_per_mol": 97.8}
{"substituent": "hydroxymethyl", "molecule": "OCC1CCN(C(F)(F)F)CC1", "product": "OC[C]1CCN(C(F)(F)F)CC1 + [H]", "bond_dissociation_enthalpy_kcal_per_mol": 98.9}

### Proton affinity

{"substituent": "hydroxy", "molecule": "OCNCc1ccccc1", "product": "OC[NH2+]Cc1ccccc1", "proton_affinity_kcal_per_mol": 222.8}
{"substituent": "methyl", "molecule": "CCNCc1ccccc1", "product": "CC[NH2+]Cc1ccccc1", "proton_affinity_kcal_per_mol": 229.7}
{"substituent": "dimethylamino", "molecule": "CN(C)CNCc1ccccc1", "product": "CN(C)C[NH2+]Cc1ccccc1", "proton_affinity_kcal_per_mol": 229.8}
{"substituent": "amino", "molecule": "NCNCc1ccccc1", "product": "NC[NH2+]Cc1ccccc1", "proton_affinity_kcal_per_mol": 230.7}
{"substituent": "hydroxymethyl", "molecule": "OCCNCc1ccccc1", "product": "OCC[NH2+]Cc1ccccc1", "proton_affinity_kcal_per_mol": 231.3}